Effects of one substituent, computed (isolated molecules, 298.15 K, ±2 kJ/mol)

**Bond dissociation enthalpy**

{"substituent": "4-cyanophenyl", "molecule": "N#Cc1ccc(C(=O)C=O)cc1", "product": "N#Cc1ccc(C(=O)[C]=O)cc1 + [H]", "bond_dissociation_enthalpy_kj_per_mol": 362}
{"substituent": "allyl", "molecule": "C=CCC(=O)C=O", "product": "C=CCC(=O)[C]=O + [H]", "bond_dissociation_enthalpy_kj_per_mol": 369}
{"substituent": "cyclobutyl", "molecule": "O=CC(=O)C1CCC1", "product": "O=[C]C(=O)C1CCC1 + [H]", "bond_dissociation_enthalpy_kj_per_mol": 369}
{"substituent": "4-pyridyl", "molecule": "O=CC(=O)c1ccncc1", "product": "O=[C]C(=O)c1ccncc1 + [H]", "bond_dissociation_enthalpy_kj_per_mol": 361}
{"substituent": "4-nitrophenyl", "molecule": "O=CC(=O)c1ccc([N+](=O)[O-])cc1", "product": "O=[C]C(=O)c1ccc([N+](=O)[O-])cc1 + [H]", "bond_dissociation_enthalpy_kj_per_mol": 362}
{"substituent": "methylsulfonyl", "molecule": "CS(=O)(=O)C(=O)C=O", "product": "CS(=O)(=O)C(=O)[C]=O + [H]", "bond_dissociation_enthalpy_kj_per_mol": 345}
{"substituent": "4-aminophenyl", "molecule": "Nc1ccc(C(=O)C=O)cc1", "product": "Nc1ccc(C(=O)[C]=O)cc1 + [H]", "bond_dissociation_enthalpy_kj_per_mol": 362}
{"substituent": "ethynyl", "molecule": "C#CC(=O)C=O", "product": "C#CC(=O)[C]=O + [H]", "bond_dissociation_enthalpy_kj_per_mol": 369}
{"substituent": "amino", "molecule": "NC(=O)C=O", "product": "NC(=O)[C]=O + [H]", "bond_dissociation_enthalpy_kj_per_mol": 390}
{"substituent": "vinyl", "molecule": "C=CC(=O)C=O", "product": "C=CC(=O)[C]=O + [H]", "bond_dissociation_enthalpy_kj_per_mol": 367}
{"substituent": "methylthio", "molecule": "CSC(=O)C=O", "product": "CSC(=O)[C]=O + [H]", "bond_dissociation_enthalpy_kj_per_mol": 366}
{"substituent": "methoxy", "molecule": "COC(=O)C=O", "product": "COC(=O)[C]=O + [H]", "bond_dissociation_enthalpy_kj_per_mol": 375}
{"substituent": "acetyl", "molecule": "CC(=O)C(=O)C=O", "product": "CC(=O)C(=O)[C]=O + [H]", "bond_dissociation_enthalpy_kj_per_mol": 329}
{"substituent": "tert-butyl", "molecule": "CC(C)(C)C(=O)C=O", "product": "CC(C)(C)C(=O)[C]=O + [H]", "bond_dissociation_enthalpy_kj_per_mol": 362}
{"substituent": "trimethylsilyl", "molecule": "C[Si](C)(C)C(=O)C=O", "product": "C[Si](C)(C)C(=O)[C]=O + [H]", "bond_dissociation_enthalpy_kj_per_mol": 349}
{"substituent": "formyl", "molecule": "O=CC(=O)C=O", "product": "O=[C]C(=O)C=O + [H]", "bond_dissociation_enthalpy_kj_per_mol": 331}
{"substituent": "hydroxy", "molecule": "O=CC(=O)O", "product": "O=[C]C(=O)O + [H]", "bond_dissociation_enthalpy_kj_per_mol": 382}
{"substituent": "trifluoromethyl", "molecule": "O=CC(=O)C(F)(F)F", "product": "O=[C]C(=O)C(F)(F)F + [H]", "bond_dissociation_enthalpy_kj_per_mol": 355}
{"substituent": "difluoromethyl", "molecule": "O=CC(=O)C(F)F", "product": "O=[C]C(=O)C(F)F + [H]", "bond_dissociation_enthalpy_kj_per_mol": 355}
{"substituent": "4-(trifluoromethyl)phenyl", "molecule": "O=CC(=O)c1ccc(C(F)(F)F)cc1", "product": "O=[C]C(=O)c1ccc(C(F)(F)F)cc1 + [H]", "bond_dissociation_enthalpy_kj_per_mol": 362}
{"substituent": "methoxymethyl", "molecule": "COCC(=O)C=O", "product": "COCC(=O)[C]=O + [H]", "bond_dissociation_enthalpy_kj_per_mol": 362}
{"substituent": "aminomethyl", "molecule": "NCC(=O)C=O", "product": "NCC(=O)[C]=O + [H]", "bond_dissociation_enthalpy_kj_per_mol": 369}
{"substituent": "nitro", "molecule": "O=CC(=O)[N+](=O)[O-]", "product": "O=[C]C(=O)[N+](=O)[O-] + [H]", "bond_dissociation_enthalpy_kj_per_mol": 339}
{"substituent": "H", "molecule": "O=CC=O", "product": "O=[C]C=O + [H]", "bond_dissociation_enthalpy_kj_per_mol": 367}
{"substituent": "4-methylphenyl", "molecule": "Cc1ccc(C(=O)C=O)cc1", "product": "Cc1ccc(C(=O)[C]=O)cc1 + [H]", "bond_dissociation_enthalpy_kj_per_mol": 361}
{"substituent": "carbamoyl", "molecule": "NC(=O)C(=O)C=O", "product": "NC(=O)C(=O)[C]=O + [H]", "bond_dissociation_enthalpy_kj_per_mol": 330}
{"substituent": "cyano", "molecule": "N#CC(=O)C=O", "product": "N#CC(=O)[C]=O + [H]", "bond_dissociation_enthalpy_kj_per_mol": 362}
{"substituent": "propynyl", "molecule": "CC#CC(=O)C=O", "product": "CC#CC(=O)[C]=O + [H]", "bond_dissociation_enthalpy_kj_per_mol": 369}
{"substituent": "methoxycarbonyl", "molecule": "COC(=O)C(=O)C=O", "product": "COC(=O)C(=O)[C]=O + [H]", "bond_dissociation_enthalpy_kj_per_mol": 338}
{"substituent": "bromo", "molecule": "O=CC(=O)Br", "product": "O=[C]C(=O)Br + [H]", "bond_dissociation_enthalpy_kj_per_mol": 371}
{"substituent": "acetoxy", "molecule": "CC(=O)OC(=O)C=O", "product": "CC(=O)OC(=O)[C]=O + [H]", "bond_dissociation_enthalpy_kj_per_mol": 374}
{"substituent": "isopropyl", "molecule": "CC(C)C(=O)C=O", "product": "CC(C)C(=O)[C]=O + [H]", "bond_dissociation_enthalpy_kj_per_mol": 369}
{"substituent": "benzyl", "molecule": "O=CC(=O)Cc1ccccc1", "product": "O=[C]C(=O)Cc1ccccc1 + [H]", "bond_dissociation_enthalpy_kj_per_mol": 368}
{"substituent": "mercapto", "molecule": "O=CC(=O)S", "product": "O=[C]C(=O)S + [H]", "bond_dissociation_enthalpy_kj_per_mol": 384}
{"substituent": "2-oxopropyl", "molecule": "CC(=O)CC(=O)C=O", "product": "CC(=O)CC(=O)[C]=O + [H]", "bond_dissociation_enthalpy_kj_per_mol": 366}
{"substituent": "dimethylphosphino", "molecule": "CP(C)C(=O)C=O", "product": "CP(C)C(=O)[C]=O + [H]", "bond_dissociation_enthalpy_kj_per_mol": 363}
{"substituent": "4-chlorophenyl", "molecule": "O=CC(=O)c1ccc(Cl)cc1", "product": "O=[C]C(=O)c1ccc(Cl)cc1 + [H]", "bond_dissociation_enthalpy_kj_per_mol": 362}
{"substituent": "silyl", "molecule": "O=CC(=O)[SiH3]", "product": "O=[C]C(=O)[SiH3] + [H]", "bond_dissociation_enthalpy_kj_per_mol": 352}
{"substituent": "carboxy", "molecule": "O=CC(=O)C(=O)O", "product": "O=[C]C(=O)C(=O)O + [H]", "bond_dissociation_enthalpy_kj_per_mol": 329}
{"substituent": "fluoromethyl", "molecule": "O=CC(=O)CF", "product": "O=[C]C(=O)CF + [H]", "bond_dissociation_enthalpy_kj_per_mol": 365}

{"substituent": "H", "molecule": "CSCB(O)O", "product": "[CH2]SCB(O)O + [H]", "bond_dissociation_enthalpy_kj_per_mol": 392}
{"substituent": "4-nitrophenyl", "molecule": "O=[N+]([O-])c1ccc(CSCB(O)O)cc1", "product": "O=[N+]([O-])c1ccc([CH]SCB(O)O)cc1 + [H]", "bond_dissociation_enthalpy_kj_per_mol": 348}
{"substituent": "methylsulfinyl", "molecule": "CS(=O)CSCB(O)O", "product": "CS(=O)[CH]SCB(O)O + [H]", "bond_dissociation_enthalpy_kj_per_mol": 390}
{"substituent": "phenoxy", "molecule": "OB(O)CSCOc1ccccc1", "product": "OB(O)CS[CH]Oc1ccccc1 + [H]", "bond_dissociation_enthalpy_kj_per_mol": 388}
{"substituent": "hydroxy", "molecule": "OCSCB(O)O", "product": "O[CH]SCB(O)O + [H]", "bond_dissociation_enthalpy_kj_per_mol": 394}
{"substituent": "2-oxopropyl", "molecule": "CC(=O)CCSCB(O)O", "product": "CC(=O)C[CH]SCB(O)O + [H]", "bond_dissociation_enthalpy_kj_per_mol": 382}

**Hydrolysis of the C(=O)-O bond with O**

{"substituent": "acetyl", "molecule": "CC(=O)COC(=O)C(N)N(C)C", "product": "CC(=O)CO + CN(C)C(N)C(=O)O", "reaction_enthalpy_kj_per_mol": 2}
{"substituent": "vinyl", "molecule": "C=CCOC(=O)C(N)N(C)C", "product": "C=CCO + CN(C)C(N)C(=O)O", "reaction_enthalpy_kj_per_mol": 18}
{"substituent": "chloro", "molecule": "CN(C)C(N)C(=O)OCCl", "product": "CN(C)C(N)C(=O)O + OCCl", "reaction_enthalpy_kj_per_mol": 6}
{"substituent": "carboxy", "molecule": "CN(C)C(N)C(=O)OCC(=O)O", "product": "CN(C)C(N)C(=O)O + O=C(O)CO", "reaction_enthalpy_kj_per_mol": 10}
{"substituent": "H", "molecule": "COC(=O)C(N)N(C)C", "product": "CN(C)C(N)C(=O)O + CO", "reaction_enthalpy_kj_per_mol": 22}
{"substituent": "methylsulfonyl", "molecule": "CN(C)C(N)C(=O)OCS(C)(=O)=O", "product": "CN(C)C(N)C(=O)O + CS(=O)(=O)CO", "reaction_enthalpy_kj_per_mol": 2}
{"substituent": "bromo", "molecule": "CN(C)C(N)C(=O)OCBr", "product": "CN(C)C(N)C(=O)O + OCBr", "reaction_enthalpy_kj_per_mol": 2}
{"substituent": "hydroxy", "molecule": "CN(C)C(N)C(=O)OCO", "product": "CN(C)C(N)C(=O)O + OCO", "reaction_enthalpy_kj_per_mol": 14}
{"substituent": "tert-butyl", "molecule": "CN(C)C(N)C(=O)OCC(C)(C)C", "product": "CC(C)(C)CO + CN(C)C(N)C(=O)O", "reaction_enthalpy_kj_per_mol": 24}
{"substituent": "trifluoromethyl", "molecule": "CN(C)C(N)C(=O)OCC(F)(F)F", "product": "CN(C)C(N)C(=O)O + OCC(F)(F)F", "reaction_enthalpy_kj_per_mol": 9}
{"substituent": "amino", "molecule": "CN(C)C(N)C(=O)OCN", "product": "CN(C)C(N)C(=O)O + NCO", "reaction_enthalpy_kj_per_mol": 23}
{"substituent": "nitro", "molecule": "CN(C)C(N)C(=O)OC[N+](=O)[O-]", "product": "CN(C)C(N)C(=O)O + O=[N+]([O-])CO", "reaction_enthalpy_kj_per_mol": -3}
{"substituent": "ethyl", "molecule": "CCCOC(=O)C(N)N(C)C", "product": "CCCO + CN(C)C(N)C(=O)O", "reaction_enthalpy_kj_per_mol": 23}
{"substituent": "hydroxymethyl", "molecule": "CN(C)C(N)C(=O)OCCO", "product": "CN(C)C(N)C(=O)O + OCCO", "reaction_enthalpy_kj_per_mol": 17}
{"substituent": "phenyl", "molecule": "CN(C)C(N)C(=O)OCc1ccccc1", "product": "CN(C)C(N)C(=O)O + OCc1ccccc1", "reaction_enthalpy_kj_per_mol": 24}
{"substituent": "methyl", "molecule": "CCOC(=O)C(N)N(C)C", "product": "CCO + CN(C)C(N)C(=O)O", "reaction_enthalpy_kj_per_mol": 22}
{"substituent": "methoxy", "molecule": "COCOC(=O)C(N)N(C)C", "product": "CN(C)C(N)C(=O)O + COCO", "reaction_enthalpy_kj_per_mol": 4}
{"substituent": "methylthio", "molecule": "CSCOC(=O)C(N)N(C)C", "product": "CN(C)C(N)C(=O)O + CSCO", "reaction_enthalpy_kj_per_mol": 8}
{"substituent": "carbamoyl", "molecule": "CN(C)C(N)C(=O)OCC(N)=O", "product": "CN(C)C(N)C(=O)O + NC(=O)CO", "reaction_enthalpy_kj_per_mol": 7}
{"substituent": "cyclopropyl", "molecule": "CN(C)C(N)C(=O)OCC1CC1", "product": "CN(C)C(N)C(=O)O + OCC1CC1", "reaction_enthalpy_kj_per_mol": 20}
{"substituent": "ethynyl", "molecule": "C#CCOC(=O)C(N)N(C)C", "product": "C#CCO + CN(C)C(N)C(=O)O", "reaction_enthalpy_kj_per_mol": 14}
{"substituent": "benzyl", "molecule": "CN(C)C(N)C(=O)OCCc1ccccc1", "product": "CN(C)C(N)C(=O)O + OCCc1ccccc1", "reaction_enthalpy_kj_per_mol": 16}
{"substituent": "acetamido", "molecule": "CC(=O)NCOC(=O)C(N)N(C)C", "product": "CC(=O)NCO + CN(C)C(N)C(=O)O", "reaction_enthalpy_kj_per_mol": 15}
{"substituent": "aminomethyl", "molecule": "CN(C)C(N)C(=O)OCCN", "product": "CN(C)C(N)C(=O)O + NCCO", "reaction_enthalpy_kj_per_mol": 10}
{"substituent": "mercapto", "molecule": "CN(C)C(N)C(=O)OCS", "product": "CN(C)C(N)C(=O)O + OCS", "reaction_enthalpy_kj_per_mol": 12}
{"substituent": "fluoro", "molecule": "CN(C)C(N)C(=O)OCF", "product": "CN(C)C(N)C(=O)O + OCF", "reaction_enthalpy_kj_per_mol": 1}
{"substituent": "isopropyl", "molecule": "CC(C)COC(=O)C(N)N(C)C", "product": "CC(C)CO + CN(C)C(N)C(=O)O", "reaction_enthalpy_kj_per_mol": 22}
{"substituent": "cyano", "molecule": "CN(C)C(N)C(=O)OCC#N", "product": "CN(C)C(N)C(=O)O + N#CCO", "reaction_enthalpy_kj_per_mol": 8}
{"substituent": "dimethylamino", "molecule": "CN(C)COC(=O)C(N)N(C)C", "product": "CN(C)C(N)C(=O)O + CN(C)CO", "reaction_enthalpy_kj_per_mol": 21}
{"substituent": "formyl", "molecule": "CN(C)C(N)C(=O)OCC=O", "product": "CN(C)C(N)C(=O)O + O=CCO", "reaction_enthalpy_kj_per_mol": 8}